**Bonds broken and formed (calculated, gas phase, 298.15 K, bond dissociation enthalpies in kJ/mol, machine-learned potential, ±2 kJ/mol)**

Nc1ccc(-c2ccc(Cl)s2)cc1 + N (ammonia) → Nc1ccc(Cl)s1 + Nc1ccccc1 (aniline); broken C-C in Nc1ccc(-c2ccc(Cl)s2)cc1 521.8, N-H in N (ammonia) 448.6; formed C-N in Nc1ccc(Cl)s1 438.0, C-H in Nc1ccccc1 (aniline) 475.5; ΔH 970.4 - 913.5 = 56.9 kJ/mol